Calculated conformers (gas phase, atoms numbered as in the SMILES, hydrogens last, ±0.004 eV)

CNC(=O)[C@]1(C)[C@H]([N+](=O)[O-])[C@H](OC(F)(F)F)C[C@@H]1S(C)(=O)=O

conformer: shape | energy above the lowest (eV)
1: C1-N2-C3-O4 2°; N2-C3-C5-C6 -80°; C5-C7-N8-O9 147°; C7-C11-O12-C13 96°; C11-O12-C13-F14 -54°; hydrogen bond N2-H···O22 1.86 Å | 0.000
2: C1-N2-C3-O4 -9°; N2-C3-C5-C6 148°; C5-C7-N8-O9 -145°; C7-C11-O12-C13 152°; C11-O12-C13-F14 -61°; hydrogen bond N2-H···O12 1.91 Å | 0.146
3: C1-N2-C3-O4 9°; N2-C3-C5-C6 -29°; C5-C7-N8-O9 -176°; C7-C11-O12-C13 143°; C11-O12-C13-F14 58° | 0.167
4: C1-N2-C3-O4 -8°; N2-C3-C5-C6 -177°; C5-C7-N8-O9 -67°; C7-C11-O12-C13 94°; C11-O12-C13-F14 -176°; hydrogen bond N2-H···O9 2.26 Å; hydrogen bond N2-H···O21 2.10 Å | 0.212

CNC(=O)[C@]1(C)[C@H]([N+](=O)[O-])[C@@H](OC(F)(F)F)C[C@H]1S(C)(=O)=O

1: C1-N2-C3-O4 -4°; N2-C3-C5-C6 -88°; C5-C7-N8-O9 147°; C7-C11-O12-C13 -97°; C11-O12-C13-F14 177°; hydrogen bond N2-H···O21 1.91 Å | 0.000
2: C1-N2-C3-O4 -3°; N2-C3-C5-C6 -88°; C5-C7-N8-O9 -38°; C7-C11-O12-C13 -148°; C11-O12-C13-F14 -56°; hydrogen bond N2-H···O21 1.91 Å | 0.002
3: C1-N2-C3-O4 -2°; N2-C3-C5-C6 -89°; C5-C7-N8-O9 149°; C7-C11-O12-C13 -96°; C11-O12-C13-F14 179°; hydrogen bond N2-H···O22 1.97 Å | 0.057
4: C1-N2-C3-O4 -6°; N2-C3-C5-C6 -22°; C5-C7-N8-O9 -157°; C7-C11-O12-C13 -153°; C11-O12-C13-F14 -59° | 0.071

CNC(=O)[C@]1(Cl)O[C@H](F)SC[C@H]1C(N)=O

1: C1-N2-C3-O4 -2°; N2-C3-C5-Cl6 77°; C11-C12-C13-N14 -167°; C12-C13-N14-H24 -176°; hydrogen bond N14-H···O4 1.89 Å | 0.000
2: C1-N2-C3-O4 -1°; N2-C3-C5-Cl6 77°; C11-C12-C13-N14 -167°; C12-C13-N14-H24 -175°; hydrogen bond N14-H···O4 1.89 Å | 0.004
3: C1-N2-C3-O4 -1°; N2-C3-C5-Cl6 65°; C11-C12-C13-N14 -159°; C12-C13-N14-H24 -14°; hydrogen bond N14-H···O4 1.87 Å | 0.006
4: C1-N2-C3-O4 1°; N2-C3-C5-Cl6 98°; C11-C12-C13-N14 -167°; C12-C13-N14-H24 -174°; hydrogen bond N14-H···O4 1.93 Å | 0.030
5: C1-N2-C3-O4 2°; N2-C3-C5-Cl6 137°; C11-C12-C13-N14 141°; C12-C13-N14-H24 176°; C3 on C5 equatorial; Cl6 on C5 axial; F9 on C8 equatorial; C13 on C12 equatorial; hydrogen bond N14-H···O4 1.81 Å | 0.056

CNC(=O)[C@]1(Cl)O[C@H](F)SC[C@@H]1C(N)=O

1: C1-N2-C3-O4 -1°; N2-C3-C5-Cl6 97°; C11-C12-C13-N14 -108°; C12-C13-N14-H24 23°; C3 on C5 equatorial; Cl6 on C5 axial; F9 on C8 equatorial; C13 on C12 axial; hydrogen bond N14-H···O7 2.20 Å | 0.000
2: C1-N2-C3-O4 -8°; N2-C3-C5-Cl6 103°; C11-C12-C13-N14 66°; C12-C13-N14-H24 171°; C3 on C5 equatorial; Cl6 on C5 axial; F9 on C8 equatorial; C13 on C12 axial | 0.032
3: C1-N2-C3-O4 -6°; N2-C3-C5-Cl6 111°; C11-C12-C13-N14 117°; C12-C13-N14-H24 30° | 0.120
4: C1-N2-C3-O4 3°; N2-C3-C5-Cl6 136°; C11-C12-C13-N14 159°; C12-C13-N14-H24 26° | 0.123

CNC(=O)[C@]1(Cl)O[C@@H](F)SC[C@H]1C(N)=O

1: C1-N2-C3-O4 -3°; N2-C3-C5-Cl6 38°; C11-C12-C13-N14 -166°; C12-C13-N14-H24 178°; C3 on C5 equatorial; Cl6 on C5 axial; F9 on C8 axial; C13 on C12 equatorial; hydrogen bond N14-H···O4 2.01 Å | 0.000
2: C1-N2-C3-O4 -2°; N2-C3-C5-Cl6 39°; C11-C12-C13-N14 -166°; C12-C13-N14-H24 2°; C3 on C5 equatorial; Cl6 on C5 axial; F9 on C8 axial; C13 on C12 equatorial; hydrogen bond N14-H···O4 2.00 Å | 0.001
3: C1-N2-C3-O4 2°; N2-C3-C5-Cl6 104°; C11-C12-C13-N14 72°; C12-C13-N14-H24 174°; C3 on C5 equatorial; Cl6 on C5 axial; F9 on C8 axial; C13 on C12 equatorial | 0.169
4: C1-N2-C3-O4 7°; N2-C3-C5-Cl6 20°; C11-C12-C13-N14 -51°; C12-C13-N14-H24 -19°; C3 on C5 equatorial; Cl6 on C5 axial; F9 on C8 axial; C13 on C12 equatorial | 0.202

CNC(=O)[C@]1(Cl)O[C@@H](F)SC[C@@H]1C(N)=O

1: C1-N2-C3-O4 -6°; N2-C3-C5-Cl6 101°; C11-C12-C13-N14 69°; C12-C13-N14-H24 172°; C3 on C5 equatorial; Cl6 on C5 axial; F9 on C8 axial; C13 on C12 axial | 0.000
2: C1-N2-C3-O4 2°; N2-C3-C5-Cl6 94°; C11-C12-C13-N14 151°; C12-C13-N14-H24 175°; hydrogen bond N14-H···O4 2.07 Å | 0.023
3: C1-N2-C3-O4 1°; N2-C3-C5-Cl6 84°; C11-C12-C13-N14 -68°; C12-C13-N14-H24 -176°; hydrogen bond N14-H···O4 1.85 Å | 0.028
4: C1-N2-C3-O4 1°; N2-C3-C5-Cl6 130°; C11-C12-C13-N14 163°; C12-C13-N14-H24 26° | 0.070
5: C1-N2-C3-O4 -2°; N2-C3-C5-Cl6 99°; C11-C12-C13-N14 82°; C12-C13-N14-H24 21° | 0.190